# Reaction energies, calculated (gas phase, 298.15 K, ±0.7 kcal/mol)

{"reaction": "FC=CCc1ccccc1 + O[N+](=O)[O-] (nitric acid) → O=[N+]([O-])c1ccccc1CC=CF + O (water)", "type": "nitration of the aromatic ring with nitric acid", "delta_h_kcal_per_mol": -28.8, "delta_g_kcal_per_mol": -27.0}
{"reaction": "FCC=CCBr + C (methane) → C=CCF + CCBr (bromoethane)", "type": "exchange of groups with methane", "delta_h_kcal_per_mol": 4.0, "delta_g_kcal_per_mol": 2.5}
{"reaction": "FCC=CCc1ccccc1 + O (water) → OC(CCF)Cc1ccccc1", "type": "addition of water to the C=C bond", "delta_h_kcal_per_mol": -13.5, "delta_g_kcal_per_mol": -1.9}
{"reaction": "Fc1ccc(C=CCCCl)cc1 + O (water) → OC(CCCl)Cc1ccc(F)cc1", "type": "addition of water to the C=C bond", "delta_h_kcal_per_mol": -10.3, "delta_g_kcal_per_mol": 1.3}
{"reaction": "Fc1ccc(C=CCc2ccc(Cl)cc2)cc1 + ClCl (chlorine) → Fc1ccc(C=CCc2ccc(Cl)cc2Cl)cc1 + Cl (hydrogen chloride)", "type": "chlorination of the aromatic ring", "delta_h_kcal_per_mol": -29.1, "delta_g_kcal_per_mol": -28.2}
{"reaction": "Fc1ccc(C=CCc2ccncc2)cc1 + ClCl (chlorine) → Fc1ccc(C=CCc2ccncc2)cc1Cl + Cl (hydrogen chloride)", "type": "chlorination of the aromatic ring", "delta_h_kcal_per_mol": -26.8, "delta_g_kcal_per_mol": -26.1}